**Computed conformers (isolated molecules, atoms numbered as in the SMILES, hydrogens last, ±0.004 eV)**

C=Cn1cc2ncnc(/C=C\CO)c2c1

| conformer | shape | relative energy (eV) |
| --- | --- | --- |
| 1 | C1-C2-N3-C4 0°; N8-C9-C10-C11 -19°; C10-C11-C12-O13 69°; C11-C12-O13-H25 -69°; hydrogen bond O13-H···N8 1.94 Å | 0.000 |
| 2 | C1-C2-N3-C4 -180°; N8-C9-C10-C11 -19°; C10-C11-C12-O13 69°; C11-C12-O13-H25 -69°; hydrogen bond O13-H···N8 1.94 Å | 0.014 |
| 3 | C1-C2-N3-C4 -2°; N8-C9-C10-C11 1°; C10-C11-C12-O13 179°; C11-C12-O13-H25 -179° | 0.108 |
| 4 | C1-C2-N3-C4 -178°; N8-C9-C10-C11 -1°; C10-C11-C12-O13 -180°; C11-C12-O13-H25 179° | 0.122 |

NCCCC[SiH3]

| conformer | shape | relative energy (eV) |
| --- | --- | --- |
| 1 | H7-N1-C2-C3 64°; N1-C2-C3-C4 179°; C2-C3-C4-C5 179°; C3-C4-C5-Si6 180° | 0.000 |
| 2 | H7-N1-C2-C3 172°; N1-C2-C3-C4 65°; C2-C3-C4-C5 177°; C3-C4-C5-Si6 -179° | 0.002 |
| 3 | H7-N1-C2-C3 -179°; N1-C2-C3-C4 57°; C2-C3-C4-C5 61°; C3-C4-C5-Si6 175° | 0.004 |
| 4 | H7-N1-C2-C3 179°; N1-C2-C3-C4 178°; C2-C3-C4-C5 65°; C3-C4-C5-Si6 176° | 0.019 |
| 5 | H7-N1-C2-C3 -58°; N1-C2-C3-C4 180°; C2-C3-C4-C5 -178°; C3-C4-C5-Si6 -63° | 0.023 |

C=C[C@@H](C[SiH3])CC=O

| conformer | shape | relative energy (eV) |
| --- | --- | --- |
| 1 | C1-C2-C3-C4 127°; C2-C3-C4-Si5 -58°; C2-C3-C6-C7 74°; C3-C6-C7-O8 14° | 0.000 |
| 2 | C1-C2-C3-C4 121°; C2-C3-C4-Si5 -58°; C2-C3-C6-C7 -62°; C3-C6-C7-O8 1° | 0.006 |
| 3 | C1-C2-C3-C4 119°; C2-C3-C4-Si5 70°; C2-C3-C6-C7 173°; C3-C6-C7-O8 -8° | 0.016 |
| 4 | C1-C2-C3-C4 127°; C2-C3-C4-Si5 -165°; C2-C3-C6-C7 75°; C3-C6-C7-O8 14° | 0.020 |
| 5 | C1-C2-C3-C4 118°; C2-C3-C4-Si5 -167°; C2-C3-C6-C7 64°; C3-C6-C7-O8 121° | 0.048 |

NS(=O)(=O)c1sc(NO)nc1CC(=O)c1coc(NO)n1

| conformer | shape | relative energy (eV) |
| --- | --- | --- |
| 1 | H22-N1-S2-O3 41°; N1-S2-C5-S6 84°; S6-C7-N8-O9 -29°; C7-N8-O9-H25 123°; N10-C11-C12-C13 -107°; hydrogen bond N1-H···O14 2.04 Å | 0.000 |
| 2 | H22-N1-S2-O3 -90°; N1-S2-C5-S6 -78°; S6-C7-N8-O9 28°; C7-N8-O9-H25 -123°; N10-C11-C12-C13 114°; hydrogen bond N1-H···O14 2.10 Å | 0.061 |
| 3 | H22-N1-S2-O3 -57°; N1-S2-C5-S6 86°; S6-C7-N8-O9 24°; C7-N8-O9-H25 -123°; N10-C11-C12-C13 -112°; hydrogen bond N1-H···O14 2.06 Å; hydrogen bond O20-H···N21 2.07 Å | 0.189 |
| 4 | H22-N1-S2-O3 -170°; N1-S2-C5-S6 78°; S6-C7-N8-O9 170°; C7-N8-O9-H25 2°; N10-C11-C12-C13 -114°; hydrogen bond N1-H···O14 2.11 Å; hydrogen bond O9-H···N10 1.98 Å | 0.234 |
| 5 | H22-N1-S2-O3 -155°; N1-S2-C5-S6 56°; S6-C7-N8-O9 173°; C7-N8-O9-H25 2°; N10-C11-C12-C13 58°; hydrogen bond O9-H···N10 1.99 Å; hydrogen bond O20-H···O3 1.92 Å | 0.246 |

CC(=O)Nc1ccc([C@@H](O)C#N)nn1

| conformer | shape | relative energy (eV) |
| --- | --- | --- |
| 1 | C1-C2-N4-C5 -177°; C2-N4-C5-C6 -2°; C7-C8-C9-O10 -180°; C8-C9-O10-H22 4°; hydrogen bond O10-H···N13 1.95 Å | 0.000 |
| 2 | C1-C2-N4-C5 178°; C2-N4-C5-C6 3°; C7-C8-C9-O10 -46°; C8-C9-O10-H22 177° | 0.094 |
| 3 | C1-C2-N4-C5 178°; C2-N4-C5-C6 2°; C7-C8-C9-O10 -37°; C8-C9-O10-H22 177° | 0.096 |
| 4 | C1-C2-N4-C5 177°; C2-N4-C5-C6 3°; C7-C8-C9-O10 27°; C8-C9-O10-H22 74° | 0.150 |
| 5 | C1-C2-N4-C5 -1°; C2-N4-C5-C6 176°; C7-C8-C9-O10 -179°; C8-C9-O10-H22 2°; hydrogen bond O10-H···N13 1.95 Å | 0.211 |

COCN1C(=O)CC(=O)NC1=O

| conformer | shape | relative energy (eV) |
| --- | --- | --- |
| 1 | C1-O2-C3-N4 74°; O2-C3-N4-C5 82° | 0.000 |
| 2 | C1-O2-C3-N4 -73°; O2-C3-N4-C5 99° | 0.004 |
| 3 | C1-O2-C3-N4 179°; O2-C3-N4-C5 -86° | 0.036 |